## Conformers (calculated, isolated molecules, atoms numbered as in the SMILES, hydrogens last, ±0.004 eV)

### C[Si](C)(COC(=O)c1cccc2ccccc12)c1ccccc1O

| conformer | shape | relative energy (eV) |
| --- | --- | --- |
| 1 | C1-Si2-C4-O5 -175°; Si2-C4-O5-C6 91°; C4-O5-C6-O7 4°; O5-C6-C8-C9 -43°; C1-Si2-C18-C19 -117°; hydrogen bond O24-H···O7 1.84 Å | 0.000 |
| 2 | C1-Si2-C4-O5 58°; Si2-C4-O5-C6 96°; C4-O5-C6-O7 4°; O5-C6-C8-C9 -37°; C1-Si2-C18-C19 -4° | 0.074 |
| 3 | C1-Si2-C4-O5 179°; Si2-C4-O5-C6 -165°; C4-O5-C6-O7 3°; O5-C6-C8-C9 35°; C1-Si2-C18-C19 -5° | 0.075 |
| 4 | C1-Si2-C4-O5 -145°; Si2-C4-O5-C6 -76°; C4-O5-C6-O7 -7°; O5-C6-C8-C9 -37°; C1-Si2-C18-C19 -127° | 0.081 |

### O=N[C@@H](O)CC1CCC1

| conformer | shape | relative energy (eV) |
| --- | --- | --- |
| 1 | O1-N2-C3-O4 1°; N2-C3-O4-H11 -5°; N2-C3-C5-C6 173°; C3-C5-C6-C7 -67°; hydrogen bond O4-H···O1 1.91 Å | 0.000 |
| 2 | O1-N2-C3-O4 3°; N2-C3-O4-H11 -7°; N2-C3-C5-C6 -63°; C3-C5-C6-C7 -176°; hydrogen bond O4-H···O1 1.92 Å | 0.035 |
| 3 | O1-N2-C3-O4 2°; N2-C3-O4-H11 -6°; N2-C3-C5-C6 66°; C3-C5-C6-C7 -76°; hydrogen bond O4-H···O1 1.91 Å | 0.048 |
| 4 | O1-N2-C3-O4 4°; N2-C3-O4-H11 -10°; N2-C3-C5-C6 70°; C3-C5-C6-C7 173°; hydrogen bond O4-H···O1 1.92 Å | 0.071 |
| 5 | O1-N2-C3-O4 4°; N2-C3-O4-H11 -10°; N2-C3-C5-C6 83°; C3-C5-C6-C7 61°; hydrogen bond O4-H···O1 1.92 Å | 0.129 |

### CS/C(=N/c1ccccc1B(O)O)c1cc2ncncc2cn1

| conformer | shape | relative energy (eV) |
| --- | --- | --- |
| 1 | C1-S2-C3-N4 -1°; C3-N4-C5-C6 52°; C9-C10-B11-O12 169°; C10-B11-O12-H31 1°; C10-B11-O13-H32 178°; hydrogen bond O12-H···N4 1.89 Å | 0.000 |
| 2 | C1-S2-C3-N4 4°; C3-N4-C5-C6 53°; C9-C10-B11-O12 -9°; C10-B11-O12-H31 178°; C10-B11-O13-H32 2°; hydrogen bond O13-H···N4 1.90 Å | 0.013 |
| 3 | C1-S2-C3-N4 165°; C3-N4-C5-C6 -53°; C9-C10-B11-O12 8°; C10-B11-O12-H31 -178°; C10-B11-O13-H32 0°; hydrogen bond O13-H···N4 1.93 Å | 0.115 |
| 4 | C1-S2-C3-N4 6°; C3-N4-C5-C6 -119°; C9-C10-B11-O12 -157°; C10-B11-O12-H31 178°; C10-B11-O13-H32 -177° | 0.325 |
| 5 | C1-S2-C3-N4 166°; C3-N4-C5-C6 118°; C9-C10-B11-O12 151°; C10-B11-O12-H31 175°; C10-B11-O13-H32 174° | 0.493 |

### NC(=O)[C@@H]1O[C@@H]1c1ccco1

| conformer | shape | relative energy (eV) |
| --- | --- | --- |
| 1 | H12-N1-C2-O3 -8°; N1-C2-C4-O5 -9°; O5-C6-C7-C8 -101° | 0.000 |
| 2 | H12-N1-C2-O3 -167°; N1-C2-C4-O5 -14°; O5-C6-C7-C8 135° | 0.039 |
| 3 | H12-N1-C2-O3 -7°; N1-C2-C4-O5 -6°; O5-C6-C7-C8 10° | 0.051 |

### NC(=O)[C@@H]1O[C@H]1c1ccco1

| conformer | shape | relative energy (eV) |
| --- | --- | --- |
| 1 | H12-N1-C2-O3 168°; N1-C2-C4-O5 8°; O5-C6-C7-C8 -131° | 0.000 |
| 2 | H12-N1-C2-O3 6°; N1-C2-C4-O5 8°; O5-C6-C7-C8 81° | 0.037 |

### NC(=O)CC(=O)NCF

| conformer | shape | relative energy (eV) |
| --- | --- | --- |
| 1 | H10-N1-C2-O3 -1°; N1-C2-C4-C5 -129°; C2-C4-C5-O6 146°; C4-C5-N7-C8 -174°; C5-N7-C8-F9 93°; hydrogen bond N7-H···O3 1.98 Å | 0.000 |
| 2 | H10-N1-C2-O3 -167°; N1-C2-C4-C5 -67°; C2-C4-C5-O6 90°; C4-C5-N7-C8 -5°; C5-N7-C8-F9 -82° | 0.079 |
| 3 | H10-N1-C2-O3 -2°; N1-C2-C4-C5 -6°; C2-C4-C5-O6 4°; C4-C5-N7-C8 -13°; C5-N7-C8-F9 -75°; hydrogen bond N1-H···O6 1.91 Å | 0.105 |
| 4 | H10-N1-C2-O3 -7°; N1-C2-C4-C5 -54°; C2-C4-C5-O6 93°; C4-C5-N7-C8 25°; C5-N7-C8-F9 78° | 0.146 |